Conformers of C=C/C=C(/CN)C(=O)C(C)C, calculated (isolated molecules, atoms numbered as in the SMILES, hydrogens last, machine-learned potential, ±0.4 kJ/mol)

conformer: shape | relative energy (kJ/mol)
- 1: C1-C2-C3-C4 -178°; C3-C4-C5-N6 102°; C4-C5-N6-H18 56°; C3-C4-C7-O8 -130°; C4-C7-C9-C10 88° | 0.0
- 2: C1-C2-C3-C4 -178°; C3-C4-C5-N6 -126°; C4-C5-N6-H18 52°; C3-C4-C7-O8 -140°; C4-C7-C9-C10 106° | 0.3
- 3: C1-C2-C3-C4 -179°; C3-C4-C5-N6 -97°; C4-C5-N6-H18 -179°; C3-C4-C7-O8 -36°; C4-C7-C9-C10 156° | 0.7
- 4: C1-C2-C3-C4 -178°; C3-C4-C5-N6 5°; C4-C5-N6-H18 -170°; C3-C4-C7-O8 -128°; C4-C7-C9-C10 -149° | 2.6
- 5: C1-C2-C3-C4 178°; C3-C4-C5-N6 15°; C4-C5-N6-H18 -172°; C3-C4-C7-O8 55°; C4-C7-C9-C10 118° | 8.1